# Electron affinities of radicals (computed, gas phase, 298.15 K, from a machine-learned potential, ±0.5 kcal/mol)

radical,anion,electron affinity (kcal/mol)
[CH2]C(=O)OC1CC1C=C,C=CC1CC1OC([CH2-])=O,43.6
[CH2]C(=O)C1CC1C=CO,[CH2-]C(=O)C1CC1C=CO,57.1
CC(=O)[C]1CC1C=CO,CC(=O)[C-]1CC1C=CO,54.5
CC(=O)C1CC1C=C[O],CC(=O)C1CC1C=C[O-],48.2